Computed vibrations (gas phase, harmonic)

O=C1OC[C@@H](C2CC2)[C@H]1CF, C8H11FO2

Frequencies (harmonic, cm-1): 65, 83, 103, 155, 169, 198, 269, 296, 331, 419, 484, 588, 594, 725, 729, 770, 832, 838, 870, 931, 947, 954, 988, 1042, 1047, 1060, 1077, 1084, 1093, 1142, 1155, 1190, 1202, 1211, 1229, 1246, 1250, 1279, 1304, 1328, 1354, 1402, 1434, 1448, 1477, 1518, 1522, 1527, 1841, 3036, 3058, 3083, 3084, 3139, 3141, 3143, 3144, 3151, 3231, 3244
Zero-point energy: 114.7 kcal/mol
Entropy at 298.15 K (vibrations below 60 cm^-1 counted as 60): 416.4 J/(mol K)
Rotational constants (GHz): 1.394, 1.021, 0.692

C(=C/[C@@H]1C[C@@H]1c1cccs1)/c1cccs1, C13H12S2

Frequencies (harmonic, cm-1): 18, 34, 50, 79, 91, 159, 193, 218, 262, 305, 355, 404, 460, 497, 530, 546, 566, 590, 644, 659, 694, 706, 707, 708, 757, 760, 771, 825, 840, 844, 852, 871, 877, 911, 915, 919, 972, 984, 1060, 1061, 1071, 1082, 1095, 1098, 1125, 1134, 1155, 1208, 1226, 1245, 1267, 1299, 1353, 1371, 1387, 1400, 1446, 1480, 1486, 1496, 1556, 1584, 1676, 3143, 3150, 3153, 3158, 3173, 3208, 3209, 3223, 3225, 3236, 3252, 3253
Zero-point energy: 132.0 kcal/mol
Entropy at 298.15 K (vibrations below 60 cm^-1 counted as 60): 486.7 J/(mol K)
Rotational constants (GHz): 0.859, 0.351, 0.302

C(=C/[C@@H]1C[C@H]1c1cccs1)/c1cccs1, C13H12S2

Frequencies (harmonic, cm-1): 25, 28, 38, 54, 103, 150, 176, 209, 282, 297, 354, 399, 436, 516, 529, 538, 577, 589, 611, 656, 661, 698, 704, 709, 747, 760, 767, 823, 841, 849, 866, 871, 886, 911, 915, 926, 973, 982, 1054, 1066, 1072, 1082, 1095, 1099, 1102, 1135, 1209, 1219, 1241, 1246, 1260, 1298, 1322, 1363, 1371, 1416, 1447, 1478, 1488, 1501, 1555, 1582, 1674, 3133, 3144, 3150, 3168, 3169, 3207, 3207, 3223, 3226, 3226, 3253, 3257
Zero-point energy: 131.8 kcal/mol
Entropy at 298.15 K (vibrations below 60 cm^-1 counted as 60): 490.4 J/(mol K)
Rotational constants (GHz): 0.809, 0.347, 0.269

CP(C)c1ccc(CO)s1, C7H11OPS

Frequencies (harmonic, cm-1): 22, 44, 75, 121, 157, 203, 209, 235, 249, 279, 315, 344, 379, 443, 534, 583, 650, 681, 690, 723, 756, 822, 833, 887, 905, 912, 966, 970, 1018, 1064, 1084, 1188, 1215, 1244, 1318, 1326, 1332, 1374, 1423, 1465, 1467, 1476, 1480, 1491, 1512, 1577, 3025, 3028, 3030, 3101, 3116, 3117, 3132, 3132, 3202, 3217, 3834
Zero-point energy: 104.3 kcal/mol
Entropy at 298.15 K (vibrations below 60 cm^-1 counted as 60): 454.0 J/(mol K)
Rotational constants (GHz): 2.143, 0.544, 0.501